Electron affinities of radicals (computed, isolated molecules, 298.15 K, ±0.5 kcal/mol):

| radical | anion | electron affinity (kcal/mol) |
| --- | --- | --- |
| [NH]Cc1ccc2c(-c3ccccc3)c[nH]c2c1 | [NH-]Cc1ccc2c(-c3ccccc3)c[nH]c2c1 | 25.4 |
| COCC([NH])CC(C)(C)C | COCC([NH-])CC(C)(C)C | 25.7 |
| N#Cc1ccccc1C[NH] | N#Cc1ccccc1C[NH-] | 32.0 |
| [CH2]C(=O)Oc1cocc1CC | [CH2-]C(=O)Oc1cocc1CC | 49.5 |
| CS(=O)(=O)[C]1C=N1 | CS(=O)(=O)[C-]1C=N1 | 50.1 |
| [CH2]S(=O)(=O)C1C=N1 | [CH2-]S(=O)(=O)C1C=N1 | 55.1 |
| NCc1ccc2c(c1)[N]C=C2c1ccccc1 | NCc1ccc2c(-c3ccccc3)c[n-]c2c1 | 60.4 |
| NCC=CC([O])=O | NCC=CC(=O)[O-] | 81.4 |
| CC(=O)Oc1ccc(C([O])=O)nn1 | CC(=O)Oc1ccc(C(=O)[O-])nn1 | 91.5 |